**Bond lengths and angles, computed (isolated molecules, atoms numbered as in the SMILES, hydrogens last)**

C/N=C\C=C/[Si](C)(C)C:

| bond | length (Å) |
| --- | --- |
| C1-N2 | 1.458 |
| N2=C3 | 1.278 |
| C3-C4 | 1.464 |
| C4=C5 | 1.348 |
| C5-Si6 | 1.880 |
| Si6-C7 | 1.868 |
| Si6-C8 | 1.867 |
| Si6-C9 | 1.868 |

| angle | value (degrees) |
| --- | --- |
| C1-N2-C3 | 118.3 |
| N2-C3-C4 | 127.9 |
| C3-C4-C5 | 123.3 |
| C4-C5-Si6 | 129.0 |
| C5-Si6-C7 | 110.7 |
| C5-Si6-C8 | 106.2 |
| C5-Si6-C9 | 110.7 |
| C7-Si6-C8 | 109.3 |
| C7-Si6-C9 | 110.5 |
| C8-Si6-C9 | 109.3 |

COC(=O)/C=C/C=N\C(C)C:

| bond | length (Å) |
| --- | --- |
| C1-O2 | 1.432 |
| O2-C3 | 1.342 |
| C3=O4 | 1.206 |
| C3-C5 | 1.479 |
| C5=C6 | 1.339 |
| C6-C7 | 1.464 |
| C7=N8 | 1.276 |
| N8-C9 | 1.460 |
| C9-C10 | 1.523 |
| C9-C11 | 1.519 |

| angle | value (degrees) |
| --- | --- |
| C1-O2-C3 | 114.3 |
| O2-C3-O4 | 123.8 |
| O2-C3-C5 | 110.8 |
| O4-C3-C5 | 125.4 |
| C3-C5-C6 | 120.4 |
| C5-C6-C7 | 121.0 |
| C6-C7-N8 | 128.4 |
| C7-N8-C9 | 120.2 |
| N8-C9-C10 | 108.4 |
| N8-C9-C11 | 108.1 |
| C10-C9-C11 | 111.2 |

COC(=O)/C=C/C=N/C1CCC1:

| bond | length (Å) |
| --- | --- |
| C1-O2 | 1.431 |
| O2-C3 | 1.344 |
| C3=O4 | 1.206 |
| C3-C5 | 1.477 |
| C5=C6 | 1.339 |
| C6-C7 | 1.455 |
| C7=N8 | 1.275 |
| N8-C9 | 1.439 |
| C9-C10 | 1.543 |
| C10-C11 | 1.545 |
| C11-C12 | 1.544 |
| C12-C9 | 1.543 |

| angle | value (degrees) |
| --- | --- |
| C1-O2-C3 | 114.2 |
| O2-C3-O4 | 123.7 |
| O2-C3-C5 | 110.8 |
| O4-C3-C5 | 125.6 |
| C3-C5-C6 | 120.6 |
| C5-C6-C7 | 122.2 |
| C6-C7-N8 | 120.8 |
| C7-N8-C9 | 117.3 |
| N8-C9-C10 | 116.5 |
| N8-C9-C12 | 116.5 |
| C10-C9-C12 | 87.9 |
| C9-C10-C11 | 88.2 |
| C10-C11-C12 | 87.8 |
| C11-C12-C9 | 88.2 |